**Reaction enthalpies from bond strengths, calculated (isolated molecules, 298.15 K, bond dissociation enthalpies in kcal/mol, ±0.4 kcal/mol)**

CC(C)=S + O (water) → CO (methanol) + CC=S; broken C-C in CC(C)=S 84.9, O-H in O (water) 118.6; formed C-O in CO (methanol) 91.8, C-H in CC=S 91.6; ΔH 203.5 - 183.4 = 20.1 kcal/mol

CC(C)CC(O)=S + N (ammonia) → CN (methylamine) + CCCC(O)=S; broken C-C in CC(C)CC(O)=S 88.7, N-H in N (ammonia) 107.2; formed C-N in CN (methylamine) 84.2, C-H in CCCC(O)=S 98.7; ΔH 195.9 - 182.9 = 13.0 kcal/mol

CC(C)CC=S + N (ammonia) → CN (methylamine) + CCCC=S; broken C-C in CC(C)CC=S 87.8, N-H in N (ammonia) 107.2; formed C-N in CN (methylamine) 84.2, C-H in CCCC=S 98.0; ΔH 195.0 - 182.2 = 12.8 kcal/mol